Computed reaction enthalpies from bond strengths (isolated molecules, 298.15 K, bond dissociation enthalpies in kcal/mol, from a machine-learned potential, ±0.5 kcal/mol)

CCCN(C)C(=O)CBr + ammonia, N → NBr + CCCN(C)C(C)=O: ΔH 21.9 kcal/mol
  broken: Br-C in CCCN(C)C(=O)CBr 65.7, N-H in ammonia, N 107.2
  formed: Br-N in NBr 52.1, C-H in CCCN(C)C(C)=O 98.9

CCCN(C)C(=O)CC + hydrogen, [H][H] → CCC(=O)N(C)CC + methane, C: ΔH -12.4 kcal/mol
  broken: C-C in CCCN(C)C(=O)CC 90.4, H-H in hydrogen, [H][H] 104.1
  formed: C-H in CCC(=O)N(C)CC 102.2, C-H in methane, C 104.7

CCCN(C)C(=O)CC#N + hydrogen peroxide, OO → ethanol, CCO + CN(CO)C(=O)CC#N: ΔH -53.7 kcal/mol
  broken: C-C in CCCN(C)C(=O)CC#N 82.7, O-O in hydrogen peroxide, OO 50.1
  formed: C-O in ethanol, CCO 93.9, C-O in CN(CO)C(=O)CC#N 92.6